# Geometry and vibrations (computed, isolated molecules, Å, at the energy minimum)

## CC#C/C=C\c1ccc(F)cc1, C11H9F

21
CC#C/C=C\c1ccc(F)cc1
C 0.99 1.45 3.70
C 0.67 1.72 2.30
C 0.41 1.93 1.14
C 0.12 2.28 -0.21
C -0.18 1.45 -1.23
C -0.30 -0.01 -1.26
C -0.23 -0.83 -0.12
C -0.36 -2.21 -0.23
C -0.55 -2.77 -1.48
F -0.67 -4.10 -1.59
C -0.64 -1.99 -2.63
C -0.51 -0.62 -2.50
H 0.78 0.41 3.95
H 2.04 1.64 3.90
H 0.39 2.08 4.36
H 0.15 3.34 -0.43
H -0.36 1.93 -2.19
H -0.08 -0.39 0.85
H -0.31 -2.85 0.64
H -0.79 -2.47 -3.58
H -0.57 0.00 -3.39

Vibrational wavenumbers, cm⁻¹: 11, 19, 63, 102, 175, 181, 264, 292, 368, 373, 418, 421, 459, 482, 570, 629, 679, 703, 719, 770, 828, 833, 858, 876, 959, 981, 985, 1034, 1052, 1057, 1118, 1139, 1181, 1220, 1261, 1272, 1324, 1342, 1419, 1435, 1459, 1489, 1491, 1551, 1628, 1654, 1662, 2287, 3046, 3120, 3122, 3154, 3174, 3182, 3210, 3217, 3230
Zero-point energy: 102.3 kcal/mol
Entropy at 298.15 K (vibrations below 60 cm^-1 counted as 60): 443.7 J/(mol K)
Rotational constants (GHz): 1.786, 0.472, 0.375

## COC/C=C\C(=O)COC, C7H12O3

22
COC/C=C\C(=O)COC
C -3.27 -2.87 1.12
O -1.92 -2.56 1.37
C -1.51 -1.44 0.61
C -0.07 -1.19 0.91
C 0.71 -0.22 0.42
C 0.20 0.78 -0.53
O -0.95 0.79 -0.94
C 1.14 1.86 -1.05
O 2.43 1.71 -0.51
C 3.30 2.71 -1.00
H -3.52 -3.73 1.74
H -3.43 -3.13 0.07
H -3.92 -2.03 1.38
H -2.11 -0.56 0.85
H -1.65 -1.62 -0.47
H 0.36 -1.90 1.61
H 1.74 -0.14 0.72
H 0.71 2.83 -0.78
H 1.15 1.79 -2.14
H 2.94 3.71 -0.75
H 4.27 2.55 -0.54
H 3.40 2.64 -2.09

Vibrational wavenumbers, cm⁻¹: 21, 44, 91, 95, 103, 142, 163, 232, 239, 261, 312, 339, 444, 477, 493, 596, 715, 721, 858, 989, 1006, 1024, 1025, 1049, 1062, 1152, 1174, 1189, 1189, 1211, 1225, 1242, 1251, 1252, 1262, 1373, 1396, 1450, 1475, 1476, 1488, 1496, 1500, 1501, 1517, 1518, 1663, 1736, 2992, 2993, 2998, 3002, 3022, 3032, 3053, 3060, 3143, 3147, 3172, 3228
Zero-point energy: 115.9 kcal/mol
Entropy at 298.15 K (vibrations below 60 cm^-1 counted as 60): 452.7 J/(mol K)
Rotational constants (GHz): 4.867, 0.455, 0.421

## CC(C)[C@@]1(S(C)(=O)=O)CS[C@@H](S(N)(=O)=O)C[C@@H]1B(O)OC(N)=O, C10H21BN2O7S3

44
CC(C)[C@@]1(S(C)(=O)=O)CS[C@@H](S(N)(=O)=O)C[C@@H]1B(O)OC(N)=O
C -0.61 2.36 2.36
C -1.22 1.66 1.15
C -2.75 1.73 1.26
C -0.66 0.24 0.84
S -0.75 -0.92 2.24
C 0.43 -0.47 3.48
O -2.06 -0.86 2.82
O -0.28 -2.19 1.72
C -1.50 -0.47 -0.24
S -1.59 0.45 -1.79
C 0.19 0.45 -2.12
S 0.53 1.42 -3.58
N -0.30 0.63 -4.75
O -0.04 2.71 -3.40
O 1.92 1.25 -3.86
C 1.01 1.03 -0.96
C 0.83 0.28 0.38
B 1.59 -1.11 0.34
O 2.63 -1.30 1.17
O 1.28 -2.02 -0.69
C 1.85 -3.24 -0.77
N 1.25 -3.99 -1.71
O 2.80 -3.60 -0.10
H -1.04 1.99 3.29
H -0.83 3.42 2.30
H 0.48 2.26 2.41
H -0.95 2.24 0.27
H -3.12 1.09 2.05
H -3.24 1.47 0.32
H -3.03 2.76 1.48
H 0.14 0.45 3.97
H 0.39 -1.31 4.17
H 1.42 -0.41 3.04
H -1.10 -1.46 -0.43
H -2.54 -0.59 0.09
H 0.52 -0.56 -2.37
H 0.32 0.32 -5.49
H -1.09 1.16 -5.08
H 0.74 2.08 -0.85
H 2.06 0.99 -1.24
H 1.38 0.88 1.11
H 3.03 -2.17 1.00
H 1.52 -4.96 -1.76
H 0.37 -3.70 -2.08

Vibrational wavenumbers, cm⁻¹: 30, 36, 43, 53, 63, 74, 94, 117, 124, 128, 148, 163, 176, 191, 200, 208, 219, 232, 234, 240, 263, 282, 301, 308, 312, 324, 330, 339, 369, 377, 396, 405, 424, 436, 438, 486, 504, 510, 522, 533, 555, 558, 582, 609, 656, 678, 697, 728, 745, 776, 796, 801, 829, 840, 871, 885, 911, 923, 942, 953, 965, 981, 983, 991, 1021, 1052, 1078, 1089, 1100, 1109, 1132, 1140, 1160, 1172, 1186, 1193, 1209, 1221, 1245, 1270, 1297, 1305, 1332, 1344, 1345, 1348, 1361, 1383, 1387, 1404, 1408, 1412, 1425, 1438, 1460, 1469, 1479, 1503, 1504, 1508, 1525, 1530, 1590, 1627, 1791, 3039, 3043, 3048, 3056, 3062, 3070, 3091, 3092, 3110, 3114, 3117, 3121, 3147, 3153, 3165, 3218, 3542, 3611, 3626, 3659, 3761
Zero-point energy: 217.7 kcal/mol
Entropy at 298.15 K (vibrations below 60 cm^-1 counted as 60): 699.4 J/(mol K)
Rotational constants (GHz): 0.271, 0.189, 0.136

## CC(C)[C@@]1(S(C)(=O)=O)CS[C@@H](S(N)(=O)=O)C[C@H]1B(O)OC(N)=O, C10H21BN2O7S3

44
CC(C)[C@@]1(S(C)(=O)=O)CS[C@@H](S(N)(=O)=O)C[C@H]1B(O)OC(N)=O
C 0.19 -0.49 -3.26
C 0.58 0.06 -1.88
C 1.69 -0.82 -1.31
C -0.63 0.19 -0.91
S -1.78 1.52 -1.54
C -0.84 2.69 -2.47
O -2.69 0.90 -2.46
O -2.32 2.24 -0.41
C -1.45 -1.10 -0.95
S -2.66 -1.21 0.38
C -1.48 -1.35 1.74
S -1.19 -3.08 2.16
N -2.64 -3.76 2.42
O -0.63 -3.70 1.01
O -0.50 -3.09 3.42
C -0.12 -0.71 1.44
C -0.23 0.55 0.56
B 1.00 1.52 0.73
O 1.26 2.53 -0.12
O 1.78 1.32 1.89
C 2.83 2.11 2.21
N 3.41 1.70 3.35
O 3.20 3.07 1.56
H -0.05 -1.55 -3.21
H -0.67 0.02 -3.69
H 1.03 -0.38 -3.94
H 1.00 1.05 -2.01
H 2.11 -0.44 -0.38
H 2.51 -0.87 -2.03
H 1.36 -1.85 -1.13
H -0.06 3.12 -1.84
H -0.44 2.23 -3.36
H -1.58 3.45 -2.73
H -0.80 -1.97 -0.88
H -2.02 -1.17 -1.87
H -1.94 -0.91 2.62
H -3.24 -3.73 1.61
H -3.08 -3.45 3.27
H 0.52 -1.45 0.97
H 0.34 -0.46 2.39
H -1.07 1.13 0.96
H 2.02 3.04 0.22
H 4.21 2.20 3.69
H 3.07 0.89 3.83

Vibrational wavenumbers, cm⁻¹: 13, 36, 50, 59, 70, 78, 91, 102, 120, 139, 155, 170, 182, 192, 199, 217, 233, 235, 247, 255, 273, 279, 291, 298, 315, 321, 331, 348, 351, 393, 398, 428, 439, 454, 457, 487, 505, 510, 530, 536, 544, 566, 582, 597, 616, 678, 714, 720, 756, 779, 790, 793, 814, 850, 856, 886, 893, 932, 946, 959, 975, 984, 984, 1000, 1023, 1051, 1073, 1086, 1107, 1114, 1128, 1152, 1158, 1177, 1188, 1200, 1210, 1217, 1243, 1259, 1297, 1310, 1327, 1340, 1349, 1357, 1364, 1384, 1389, 1408, 1413, 1415, 1432, 1436, 1462, 1464, 1479, 1496, 1502, 1512, 1518, 1527, 1591, 1624, 1785, 3001, 3035, 3042, 3069, 3076, 3084, 3087, 3089, 3109, 3110, 3118, 3132, 3138, 3155, 3170, 3203, 3530, 3556, 3633, 3650, 3774
Zero-point energy: 217.8 kcal/mol
Entropy at 298.15 K (vibrations below 60 cm^-1 counted as 60): 696.5 J/(mol K)
Rotational constants (GHz): 0.236, 0.188, 0.127

## CC(C)[C@@]1(S(C)(=O)=O)CS[C@H](S(N)(=O)=O)C[C@@H]1B(O)OC(N)=O, C10H21BN2O7S3

44
CC(C)[C@@]1(S(C)(=O)=O)CS[C@H](S(N)(=O)=O)C[C@@H]1B(O)OC(N)=O
C 1.20 2.95 -0.81
C 0.01 1.99 -0.77
C -1.25 2.81 -0.44
C 0.19 0.75 0.16
S 1.61 -0.25 -0.53
C 3.08 0.30 0.30
O 1.79 0.09 -1.92
O 1.46 -1.64 -0.18
C 0.52 1.18 1.59
S 0.75 -0.13 2.81
C -0.77 -1.07 2.54
S -0.58 -2.63 3.41
N 0.62 -3.44 2.67
O -1.78 -3.36 3.19
O -0.12 -2.31 4.72
C -1.14 -1.32 1.08
C -1.13 -0.06 0.20
B -1.73 -0.43 -1.22
O -3.02 -0.19 -1.51
O -0.83 -0.99 -2.11
C -1.11 -1.18 -3.42
N 0.04 -1.37 -4.10
O -2.23 -1.19 -3.89
H 1.41 3.38 0.17
H 2.10 2.47 -1.20
H 0.97 3.77 -1.48
H -0.11 1.59 -1.78
H -2.17 2.24 -0.57
H -1.23 3.21 0.57
H -1.29 3.66 -1.12
H 3.03 0.00 1.35
H 3.22 1.36 0.18
H 3.87 -0.25 -0.21
H -0.30 1.82 1.93
H 1.43 1.78 1.65
H -1.59 -0.57 3.07
H 0.37 -3.76 1.74
H 1.50 -2.95 2.68
H -2.15 -1.73 1.08
H -0.47 -2.06 0.66
H -1.84 0.63 0.66
H -3.21 -0.51 -2.41
H -0.01 -1.42 -5.10
H 0.90 -1.15 -3.63

Vibrational wavenumbers, cm⁻¹: 16, 35, 45, 50, 74, 76, 89, 102, 134, 135, 146, 159, 175, 192, 207, 224, 232, 236, 251, 253, 261, 282, 285, 302, 306, 326, 337, 358, 368, 392, 404, 416, 436, 459, 468, 477, 488, 502, 524, 542, 575, 586, 597, 632, 651, 667, 702, 719, 758, 778, 783, 800, 811, 841, 854, 878, 902, 933, 940, 970, 976, 980, 998, 1004, 1013, 1052, 1075, 1093, 1105, 1114, 1143, 1149, 1158, 1164, 1178, 1200, 1206, 1217, 1241, 1268, 1292, 1319, 1334, 1341, 1345, 1350, 1362, 1379, 1401, 1407, 1411, 1423, 1432, 1452, 1459, 1467, 1484, 1489, 1497, 1516, 1517, 1536, 1594, 1628, 1793, 3038, 3042, 3042, 3054, 3054, 3061, 3063, 3066, 3107, 3115, 3123, 3142, 3148, 3157, 3167, 3194, 3532, 3576, 3635, 3643, 3739
Zero-point energy: 217.9 kcal/mol
Entropy at 298.15 K (vibrations below 60 cm^-1 counted as 60): 694.5 J/(mol K)
Rotational constants (GHz): 0.308, 0.166, 0.144